Reaction energies (computed, gas phase, 298.15 K, from a machine-learned potential, ±3 kJ/mol):

{"reaction": "SCOc1cccc(-c2ccccc2)c1 + O[N+](=O)[O-] (nitric acid) = O=[N+]([O-])c1ccc(OCS)cc1-c1ccccc1 + O (water)", "reaction_enthalpy_kj_per_mol": -111, "gibbs_energy_of_reaction_kj_per_mol": -104}
{"reaction": "SCOc1cccc(-c2ccccc2)c1 + ClCl (chlorine) = SCOc1cccc(-c2ccc(Cl)cc2)c1 + Cl (hydrogen chloride)", "reaction_enthalpy_kj_per_mol": -123, "gibbs_energy_of_reaction_kj_per_mol": -121}
{"reaction": "C=C(C)C1C=C(P(C)C)C1 + ClCl (chlorine) = C=C(CCl)C1C=C(P(C)C)C1 + Cl (hydrogen chloride)", "reaction_enthalpy_kj_per_mol": -114, "gibbs_energy_of_reaction_kj_per_mol": -111}
{"reaction": "C=C(C)C1C=C(P(C)C)C1 + O (water) = CP(C)C1=CC(C(C)(C)O)C1", "reaction_enthalpy_kj_per_mol": -59, "gibbs_energy_of_reaction_kj_per_mol": -9}
{"reaction": "CN=C(CC=O)CC(C)=O + [H][H] (hydrogen) = CNC(CC=O)CC(C)=O", "reaction_enthalpy_kj_per_mol": -88, "gibbs_energy_of_reaction_kj_per_mol": -51}
{"reaction": "CN=C(CC=O)CC(C)=O + O (water) = CN=C(CC=O)CC(C)(O)O", "reaction_enthalpy_kj_per_mol": -31, "gibbs_energy_of_reaction_kj_per_mol": 18}